Enthalpies of isomers (computed, isolated molecules, 298.15 K)

C6H12BrNO2S (±0.9 kJ/mol):

isomer	enthalpy above the lowest of these (kJ/mol)
CC(=O)NCC[C@H](Br)[S@@](C)=O	2.6
CC(=O)NCC[C@H](Br)[S@](C)=O	0.0

C14H17F2N3O3 (±1.3 kJ/mol):

isomer	enthalpy above the lowest of these (kJ/mol)
CO[C@H]1N[C@H]2CCC[C@H]([N+](=O)[O-])[C@@H]2c2c(C(F)F)ccnc21	33.4
CO[C@H]1N[C@H]2CCC[C@@H]([N+](=O)[O-])[C@@H]2c2c(C(F)F)ccnc21	31.5
CO[C@H]1N[C@H]2CCC[C@@H]([N+](=O)[O-])[C@H]2c2c(C(F)F)ccnc21	18.7
CO[C@H]1N[C@H]2CCC[C@H]([N+](=O)[O-])[C@H]2c2c(C(F)F)ccnc21	0.0

C5H12BNO2Si (±0.8 kJ/mol):

isomer	enthalpy above the lowest of these (kJ/mol)
C=C[C@H]([SiH3])N/C=C/B(O)O	7.6
C=C[C@H]([SiH3])N/C=C\B(O)O	0.0

C8H10O2 (±1.9 kJ/mol):

isomer	enthalpy above the lowest of these (kJ/mol)
CC#CC[C@H](C=O)CC=O	175.0
C#CC[C@H](C(=O)O)C1CC1	165.6
C=C(C)C#CCOC(C)=O	156.4
CC#C[C@H](C=O)CC(C)=O	148.4
CC#C[C@H]1C[C@H]1CC(=O)O	141.9
C#CC[C@H](CC=C)C(=O)O	141.7
CC#CC(=O)CCC(C)=O	130.3
CC(=O)C1=C[C@H](C(C)=O)C1	111.6
C=C/C=C(/C=O)CC(C)=O	78.7
COCOc1ccccc1	48.1
CC(C)c1ccc(C=O)o1	33.6
CCOc1cccc(O)c1	0.0